**Geometry and vibrations, computed (isolated molecules, Å, at the energy minimum)**

C[C@]1(NO)CC[C@H](C#N)[C@@H](NN)C1, C8H16N4O:

Vibrational wavenumbers, cm⁻¹: 75, 116, 134, 154, 162, 211, 242, 246, 266, 306, 314, 328, 332, 383, 388, 412, 441, 449, 481, 543, 589, 600, 708, 747, 818, 840, 868, 880, 917, 945, 959, 968, 997, 1003, 1032, 1046, 1068, 1086, 1134, 1168, 1175, 1192, 1217, 1251, 1279, 1311, 1314, 1328, 1340, 1350, 1370, 1376, 1394, 1406, 1413, 1414, 1478, 1488, 1496, 1499, 1512, 1516, 1563, 1696, 2289, 2950, 3039, 3041, 3042, 3050, 3064, 3093, 3101, 3110, 3121, 3128, 3427, 3460, 3507, 3556, 3845
Zero-point energy: 159.5 kcal/mol
Entropy at 298.15 K (vibrations below 60 cm^-1 counted as 60): 459.4 J/(mol K)
Rotational constants (GHz): 1.089, 0.715, 0.543

29
C[C@]1(NO)CC[C@H](C#N)[C@@H](NN)C1 C8H16N4O
H 0.815 2.479 1.292
H -1.793 -1.923 -2.007
H 0.213 -0.500 -2.612
H 0.252 -1.618 1.019
C 2.762 -0.736 0.472
H -0.747 1.483 2.905
H -0.987 1.326 -0.741
O -2.626 0.555 -0.091
H 1.047 1.506 -1.396
H -2.347 -1.992 -0.327
H -0.852 -2.809 -0.795
C -1.468 -1.927 -0.966
C 0.736 0.450 1.185
C 1.510 0.534 -1.232
H 2.389 0.485 -1.874
C 0.549 -0.597 -1.579
H -1.784 1.621 1.641
N 0.114 1.774 1.103
N -1.513 0.500 -1.017
C 1.948 0.461 0.238
H -1.120 -0.618 1.443
C -0.237 -0.665 0.806
N 3.383 -1.697 0.647
H 1.094 0.255 2.207
C -0.678 -0.664 -0.666
N -0.933 1.992 2.045
H 2.577 1.322 0.477
H -3.383 0.553 -0.680
H 1.077 -1.550 -1.496

O=CN1C=CNC=C1, C5H6N2O:

Vibrational wavenumbers, cm⁻¹: 79, 177, 241, 309, 426, 477, 505, 597, 663, 674, 715, 741, 854, 896, 919, 974, 998, 1032, 1077, 1191, 1217, 1298, 1355, 1379, 1426, 1467, 1480, 1698, 1741, 1771, 2999, 3233, 3238, 3250, 3271, 3618
Zero-point energy: 68.6 kcal/mol
Entropy at 298.15 K (vibrations below 60 cm^-1 counted as 60): 343.9 J/(mol K)
Rotational constants (GHz): 5.335, 1.603, 1.239

14
O=CN1C=CNC=C1 C5H6N2O
C -0.189 -0.073 -1.194
H 1.016 0.849 1.804
H 1.378 2.499 0.274
C -0.859 -1.165 -0.821
C -0.258 -0.802 1.443
N 0.383 0.783 -0.224
C 0.420 0.294 1.099
C 0.950 1.965 -0.586
H -1.177 -2.474 0.715
N -1.074 -1.491 0.530
H -0.050 0.227 -2.217
O 0.985 2.391 -1.723
H -0.228 -1.180 2.451
H -1.297 -1.824 -1.552

CC/N=C/C1CCC1, C7H13N:

Vibrational wavenumbers, cm⁻¹: 42, 100, 118, 127, 212, 273, 341, 399, 464, 507, 654, 785, 804, 821, 908, 916, 923, 943, 978, 991, 1052, 1063, 1114, 1133, 1161, 1208, 1216, 1252, 1259, 1263, 1269, 1287, 1298, 1335, 1373, 1407, 1416, 1482, 1492, 1497, 1498, 1517, 1518, 1722, 2966, 2978, 3044, 3054, 3056, 3069, 3071, 3096, 3119, 3122, 3123, 3132, 3136
Zero-point energy: 118.8 kcal/mol
Entropy at 298.15 K (vibrations below 60 cm^-1 counted as 60): 386.4 J/(mol K)
Rotational constants (GHz): 6.866, 0.818, 0.772

21
CC/N=C/C1CCC1 C7H13N
H 1.030 -1.871 -1.831
C 1.004 1.358 1.750
C 0.511 -1.076 -2.381
H 0.212 1.047 3.851
H 1.742 0.576 1.931
H -1.973 0.501 1.943
H 1.518 2.286 1.512
C -0.075 1.367 2.852
C 0.315 -0.148 -0.258
H -0.564 2.338 2.916
N 0.090 -0.003 -1.497
H -0.376 -2.400 -3.838
C -0.077 0.864 0.754
H -0.567 1.700 0.258
H -0.649 -0.648 2.226
H 0.822 -1.046 0.128
C -0.892 0.388 1.984
C -0.688 -1.640 -3.122
H -1.207 -0.847 -3.657
H -1.390 -2.094 -2.423
H 1.215 -0.651 -3.098

C#CC/C=C/C(=O)Cc1ccc(C(F)(F)F)cc1, C14H11F3O:

Vibrational wavenumbers, cm⁻¹: 2, 12, 23, 30, 58, 79, 106, 142, 171, 191, 204, 237, 298, 320, 324, 337, 380, 406, 418, 428, 506, 552, 584, 601, 606, 643, 650, 656, 663, 690, 752, 765, 807, 838, 858, 867, 882, 932, 950, 962, 977, 995, 1017, 1038, 1049, 1091, 1112, 1136, 1178, 1206, 1207, 1219, 1227, 1241, 1298, 1308, 1334, 1338, 1352, 1359, 1375, 1449, 1463, 1477, 1559, 1629, 1668, 1690, 1753, 2182, 3034, 3056, 3065, 3123, 3168, 3179, 3181, 3183, 3210, 3212, 3462
Zero-point energy: 134.0 kcal/mol
Entropy at 298.15 K (vibrations below 60 cm^-1 counted as 60): 558.6 J/(mol K)
Rotational constants (GHz): 0.631, 0.198, 0.170

29
C#CC/C=C/C(=O)Cc1ccc(C(F)(F)F)cc1 C14H11F3O
F -0.942 3.815 -3.623
H -0.209 -1.131 -2.202
C -1.866 -1.399 -0.040
C 2.157 -1.815 3.014
C -0.548 2.223 -1.937
F -0.101 4.527 -1.776
H -2.502 1.142 0.604
H 0.045 -1.571 3.601
H 4.308 -2.019 -0.021
H 0.556 0.959 -3.273
H 0.736 -1.655 0.629
C -1.336 -1.429 1.382
C -1.412 -0.137 -0.730
F 1.108 3.379 -3.143
C -1.412 2.278 -0.848
C 0.133 -1.588 1.527
H -2.952 -1.448 0.010
C 2.998 -1.898 1.824
H 2.298 -2.712 3.622
C 3.688 -1.962 0.838
C -0.117 3.487 -2.616
H 2.492 -0.982 3.636
O -2.079 -1.303 2.334
C 0.693 -1.648 2.736
C -1.839 1.102 -0.250
C -0.116 0.997 -2.428
H -1.741 3.234 -0.468
H -1.493 -2.270 -0.582
C -0.547 -0.176 -1.821

O=CC1=NNCC1, C4H6N2O:

Vibrational wavenumbers, cm⁻¹: 124, 197, 198, 335, 499, 522, 611, 705, 764, 874, 918, 962, 998, 1038, 1081, 1109, 1192, 1219, 1293, 1348, 1381, 1407, 1455, 1488, 1521, 1609, 1732, 2983, 3021, 3056, 3132, 3141, 3601
Zero-point energy: 65.1 kcal/mol
Entropy at 298.15 K (vibrations below 60 cm^-1 counted as 60): 328.5 J/(mol K)
Rotational constants (GHz): 7.119, 1.956, 1.579

13
O=CC1=NNCC1 C4H6N2O
C 0.514 -0.614 -0.023
H -1.456 -0.658 0.805
O 1.364 -2.149 1.540
N 0.599 -0.177 -1.236
H 2.147 -2.003 -0.324
C -0.883 1.228 -0.138
C 1.412 -1.671 0.425
C -0.602 0.022 0.759
H -0.142 1.413 -2.136
H -1.932 1.499 -0.197
H -0.318 0.280 1.775
N -0.401 0.734 -1.438
H -0.301 2.096 0.187

O=C(N[C@H]1C[C@H]2CCO[C@@H]2N1)c1cccnn1, C11H14N4O2:

Vibrational wavenumbers, cm⁻¹: 33, 43, 51, 100, 108, 132, 166, 192, 225, 306, 312, 349, 377, 431, 461, 474, 520, 564, 584, 622, 632, 639, 681, 738, 739, 775, 817, 832, 854, 862, 879, 908, 932, 978, 986, 1001, 1025, 1030, 1051, 1060, 1069, 1078, 1105, 1127, 1154, 1167, 1176, 1184, 1195, 1205, 1216, 1222, 1242, 1283, 1298, 1310, 1318, 1332, 1370, 1380, 1411, 1418, 1422, 1437, 1466, 1471, 1500, 1506, 1529, 1579, 1602, 1628, 1741, 2958, 3031, 3046, 3059, 3067, 3074, 3104, 3128, 3132, 3197, 3212, 3227, 3564, 3589
Zero-point energy: 160.1 kcal/mol
Entropy at 298.15 K (vibrations below 60 cm^-1 counted as 60): 496.5 J/(mol K)
Rotational constants (GHz): 1.638, 0.204, 0.196

31
O=C(N[C@H]1C[C@H]2CCO[C@@H]2N1)c1cccnn1 C11H14N4O2
C 2.114 3.397 -3.844
N 1.512 2.908 -1.691
H 1.854 1.890 -5.363
C -1.441 0.164 1.263
H -1.272 -4.277 1.880
H 0.155 1.324 2.188
O 0.084 -2.814 2.467
C 1.140 1.694 -2.086
N 0.542 1.302 0.203
C -1.388 -1.096 2.099
N 0.833 -0.613 1.706
C 0.591 0.768 -1.032
C 0.048 0.607 1.374
H -1.381 -3.732 3.562
H 0.895 2.243 0.283
N 2.004 3.774 -2.572
H 2.521 4.150 -4.504
C -0.099 -1.704 1.615
H -0.202 -2.064 0.580
H -2.648 -2.539 1.095
C -2.272 -2.326 2.096
H -1.682 -0.059 0.225
C 1.233 1.247 -3.403
H -2.105 0.942 1.631
H -3.115 -2.275 2.781
H 1.608 -0.710 1.066
H -1.193 -0.816 3.138
C -1.231 -3.406 2.535
C 1.742 2.139 -4.318
H 0.912 0.246 -3.648
O 0.240 -0.366 -1.326